**Conformers (calculated, isolated molecules, atoms numbered as in the SMILES, hydrogens last, from a machine-learned potential, ±0.4 kJ/mol)**

O=S(=O)(C#Cc1ccc(Cl)cc1)Nc1nc2ccccc2[nH]1

{"conformer": "1", "shape": "O1-S2-N13-C14 61°; S2-N13-C14-N15 129°; hydrogen bond N22-H···O1 2.24 Å", "relative_energy_kj_per_mol": 0.00}
{"conformer": "2", "shape": "O1-S2-N13-C14 64°; S2-N13-C14-N15 128°; hydrogen bond N22-H···O1 2.25 Å", "relative_energy_kj_per_mol": 0.25}
{"conformer": "3", "shape": "O1-S2-N13-C14 -53°; S2-N13-C14-N15 -139°; hydrogen bond N22-H···O1 2.20 Å", "relative_energy_kj_per_mol": 3.58}

CCCN(C)[C@@]1(S)C[C@@](OCO)(C(F)(F)F)[C@H](CO)CO1

{"conformer": "1", "shape": "C1-C2-C3-N4 -60°; C2-C3-N4-C5 114°; C3-N4-C6-S7 -65°; N4-C6-S7-H32 114°; C8-C9-O10-C11 77°; N4 on C6 equatorial; S7 on C6 axial; O10 on C9 axial; C13 on C9 equatorial; C18 on C17 equatorial", "relative_energy_kj_per_mol": 0.00}
{"conformer": "2", "shape": "C1-C2-C3-N4 -178°; C2-C3-N4-C5 85°; C3-N4-C6-S7 -60°; N4-C6-S7-H32 168°; C8-C9-O10-C11 61°; N4 on C6 equatorial; S7 on C6 axial; O10 on C9 axial; C13 on C9 equatorial; C18 on C17 equatorial", "relative_energy_kj_per_mol": 0.38}
{"conformer": "3", "shape": "C1-C2-C3-N4 179°; C2-C3-N4-C5 78°; C3-N4-C6-S7 -63°; N4-C6-S7-H32 168°; C8-C9-O10-C11 61°; N4 on C6 equatorial; S7 on C6 axial; O10 on C9 axial; C13 on C9 equatorial; C18 on C17 equatorial", "relative_energy_kj_per_mol": 0.63}
{"conformer": "4", "shape": "C1-C2-C3-N4 68°; C2-C3-N4-C5 88°; C3-N4-C6-S7 168°; N4-C6-S7-H32 -33°; C8-C9-O10-C11 74°; N4 on C6 equatorial; S7 on C6 axial; O10 on C9 axial; C13 on C9 equatorial; C18 on C17 equatorial", "relative_energy_kj_per_mol": 1.98}
{"conformer": "5", "shape": "C1-C2-C3-N4 61°; C2-C3-N4-C5 -123°; C3-N4-C6-S7 71°; N4-C6-S7-H32 -155°; C8-C9-O10-C11 71°; hydrogen bond O19-H···O10 2.03 Å", "relative_energy_kj_per_mol": 7.36}

CCCN(C)[C@@]1(S)C[C@](OCO)(C(F)(F)F)[C@H](CO)CO1

{"conformer": "1", "shape": "C1-C2-C3-N4 -178°; C2-C3-N4-C5 87°; C3-N4-C6-S7 -61°; N4-C6-S7-H32 88°; C8-C9-O10-C11 152°; hydrogen bond O12-H···O21 2.27 Å", "relative_energy_kj_per_mol": 0.00}
{"conformer": "2", "shape": "C1-C2-C3-N4 -179°; C2-C3-N4-C5 -81°; C3-N4-C6-S7 -67°; N4-C6-S7-H32 -44°; C8-C9-O10-C11 -75°; N4 on C6 equatorial; S7 on C6 axial; O10 on C9 equatorial; C13 on C9 axial; C18 on C17 equatorial", "relative_energy_kj_per_mol": 3.27}
{"conformer": "3", "shape": "C1-C2-C3-N4 62°; C2-C3-N4-C5 -117°; C3-N4-C6-S7 63°; N4-C6-S7-H32 103°; C8-C9-O10-C11 53°; N4 on C6 equatorial; S7 on C6 axial; O10 on C9 equatorial; C13 on C9 axial; C18 on C17 equatorial; hydrogen bond O19-H···O10 2.20 Å", "relative_energy_kj_per_mol": 10.21}
{"conformer": "4", "shape": "C1-C2-C3-N4 -175°; C2-C3-N4-C5 53°; C3-N4-C6-S7 78°; N4-C6-S7-H32 -76°; C8-C9-O10-C11 -60°", "relative_energy_kj_per_mol": 12.00}
{"conformer": "5", "shape": "C1-C2-C3-N4 59°; C2-C3-N4-C5 75°; C3-N4-C6-S7 -62°; N4-C6-S7-H32 -73°; C8-C9-O10-C11 -64°", "relative_energy_kj_per_mol": 12.00}

C(#Cc1nnnn1C#Cc1cnc[nH]1)c1ccccc1

{"conformer": "1", "shape": "differs in other angles", "relative_energy_kj_per_mol": 0.00}
{"conformer": "2", "shape": "differs in other angles", "relative_energy_kj_per_mol": 0.01}
{"conformer": "3", "shape": "differs in other angles", "relative_energy_kj_per_mol": 0.01}

Nc1ccc([C@@H](C=O)CCO)cc1

{"conformer": "1", "shape": "H14-N1-C2-C3 -27°; C4-C5-C6-C7 126°; C5-C6-C7-O8 119°; C5-C6-C9-C10 59°; C6-C9-C10-O11 59°", "relative_energy_kj_per_mol": 0.00}
{"conformer": "2", "shape": "H14-N1-C2-C3 26°; C4-C5-C6-C7 120°; C5-C6-C7-O8 116°; C5-C6-C9-C10 157°; C6-C9-C10-O11 51°; hydrogen bond O11-H···O8 2.19 Å", "relative_energy_kj_per_mol": 0.97}

CS/C=C\[C@@H](O)C(C)C

{"conformer": "1", "shape": "C1-S2-C3-C4 -155°; C3-C4-C5-O6 131°; C4-C5-O6-H16 -54°; C4-C5-C7-C8 61°", "relative_energy_kj_per_mol": 0.00}
{"conformer": "2", "shape": "C1-S2-C3-C4 -155°; C3-C4-C5-O6 136°; C4-C5-O6-H16 -56°; C4-C5-C7-C8 -56°", "relative_energy_kj_per_mol": 0.78}
{"conformer": "3", "shape": "C1-S2-C3-C4 -157°; C3-C4-C5-O6 145°; C4-C5-O6-H16 -60°; C4-C5-C7-C8 174°", "relative_energy_kj_per_mol": 3.00}
{"conformer": "4", "shape": "C1-S2-C3-C4 -153°; C3-C4-C5-O6 154°; C4-C5-O6-H16 -172°; C4-C5-C7-C8 177°", "relative_energy_kj_per_mol": 5.02}